Electron affinities of radicals, computed (gas phase, 298.15 K, from a machine-learned potential, ±0.6 kcal/mol):

radical: anion | electron affinity (kcal/mol)
- NC[C](NC(=O)c1ccccc1)C(=O)O: NC[C-](NC(=O)c1ccccc1)C(=O)O | 44.0
- [NH]C(O)NC(=O)c1ccccc1: [NH-]C(O)NC(=O)c1ccccc1 | 46.5
- NCC([O])NC(=O)c1ccccc1: NCC([O-])NC(=O)c1ccccc1 | 63.1
- NC([S])NC(=O)c1ccccc1: NC([S-])NC(=O)c1ccccc1 | 64.1
- NCC([S])NC(=O)c1ccccc1: NCC([S-])NC(=O)c1ccccc1 | 64.8
- NC([O])NC(=O)c1ccccc1: NC([O-])NC(=O)c1ccccc1 | 67.4
- NCC([N]C(=O)c1ccccc1)C1CC1: NCC([N-]C(=O)c1ccccc1)C1CC1 | 72.9
- NCC([N]C(=O)c1ccccc1)c1ccccc1: NCC([N-]C(=O)c1ccccc1)c1ccccc1 | 75.4
- NC(S)[N]C(=O)c1ccccc1: NC(S)[N-]C(=O)c1ccccc1 | 75.5
- NCC(S)[N]C(=O)c1ccccc1: NCC(S)[N-]C(=O)c1ccccc1 | 76.0
- NCC(O)[N]C(=O)c1ccccc1: NCC(O)[N-]C(=O)c1ccccc1 | 78.5
- NC(O)[N]C(=O)c1ccccc1: NC(O)[N-]C(=O)c1ccccc1 | 78.8
- NCC(F)[N]C(=O)c1ccccc1: NCC(F)[N-]C(=O)c1ccccc1 | 79.5
- NCC(Cl)[N]C(=O)c1ccccc1: NCC(Cl)[N-]C(=O)c1ccccc1 | 82.2
- NCC([N]C(=O)c1ccccc1)C(F)(F)F: NCC([N-]C(=O)c1ccccc1)C(F)(F)F | 83.3
- NCC([N]C(=O)c1ccccc1)C(=O)O: NCC([N-]C(=O)c1ccccc1)C(=O)O | 89.3
- O=C([N]C(Br)Br)c1ccccc1: O=C([N-]C(Br)Br)c1ccccc1 | 91.2
- NCC(NC(=O)c1ccccc1)C([O])=O: NCC(NC(=O)c1ccccc1)C(=O)[O-] | 96.7